Enthalpies of isomers, calculated (isolated molecules, 298.15 K, ±1.1 kJ/mol):

C5H6N2O

isomer: ΔH relative to the lowest isomer listed (kJ/mol)
- C/N=C(\C=O)CC#N: 19.6
- C/N=C(/C=O)CC#N: 0.0

C15H21BrN6O2

- C=C[C@@H]1CC[C@@H](C(=O)N/C(=C/[C@H](NN)[C@@H](O)Br)c2cnnnc2)C1: 25.9
- C=C[C@@H]1CC[C@H](C(=O)N/C(=C\[C@@H](NN)[C@@H](O)Br)c2cnnnc2)C1: 10.0
- C=C[C@@H]1CC[C@@H](C(=O)N/C(=C\[C@H](NN)[C@H](O)Br)c2cnnnc2)C1: 7.6
- C=C[C@@H]1CC[C@@H](C(=O)N/C(=C\[C@@H](NN)[C@@H](O)Br)c2cnnnc2)C1: 0.0